**Electron affinities of radicals (computed, gas phase, 298.15 K, ±0.03 eV)**

| radical | anion | electron affinity (eV) |
| --- | --- | --- |
| C=Cc1cccc(S(=O)(=O)N[CH]C(N)=O)c1 | C=Cc1cccc(S(=O)(=O)N[CH-]C(N)=O)c1 | 2.178 |
| C=Cc1cccc(S(=O)(=O)N[CH]C(=O)O)c1 | C=Cc1cccc(S(=O)(=O)N[CH-]C(=O)O)c1 | 2.233 |
| C=Cc1cccc(S(=O)(=O)[N]CC)c1 | C=Cc1cccc(S(=O)(=O)[N-]CC)c1 | 3.202 |
| C=Cc1cccc(S(=O)(=O)[N]CC(C)C)c1 | C=Cc1cccc(S(=O)(=O)[N-]CC(C)C)c1 | 3.236 |
| C=Cc1cccc(S(=O)(=O)[N]CC(N)=O)c1 | C=Cc1cccc(S(=O)(=O)[N-]CC(N)=O)c1 | 3.628 |
| C=Cc1cccc(S(=O)(=O)NCC([NH])=O)c1 | C=Cc1cccc(S(=O)(=O)NCC([NH-])=O)c1 | 3.803 |
| C=Cc1cccc(S(=O)(=O)[N]CC(=O)O)c1 | C=Cc1cccc(S(=O)(=O)[N-]CC(=O)O)c1 | 3.989 |
| C=Cc1cccc(S(=O)(=O)NCC([O])=O)c1 | C=Cc1cccc(S(=O)(=O)NCC(=O)[O-])c1 | 4.470 |